## Proton affinities, calculated (isolated molecules, 298.15 K, ±0.02 eV)

### CCc1ccc(OC(C)=O)cc1

ion formed,atom,proton affinity (eV)
CCc1ccc([OH+]C(C)=O)cc1,O,7.969

### CCc1ccc(S(C)(=O)=O)cc1

ion formed,atom,proton affinity (eV)
CCc1ccc(S(C)(=O)=[OH+])cc1,O,8.685

### CCc1ccc(S)cc1

ion formed,atom,proton affinity (eV)
CCc1ccc([SH2+])cc1,S,8.328

### CN(C)c1ccc(-c2ccccc2)cc1

ion formed,atom,proton affinity (eV)
C[NH+](C)c1ccc(-c2ccccc2)cc1,N,9.828

### CN(C)c1ccc(Br)cc1

ion formed,atom,proton affinity (eV)
C[NH+](C)c1ccc(Br)cc1,N,9.606

### CN(C)c1ccc(C=O)cc1

ion formed,atom,proton affinity (eV)
CN(C)c1ccc(C=[OH+])cc1,O,9.656
C[NH+](C)c1ccc(C=O)cc1,N,9.443

### CN(C)c1ccc(F)cc1

ion formed,atom,proton affinity (eV)
C[NH+](C)c1ccc(F)cc1,N,9.657

### CN(C)c1ccc(Oc2ccccc2)cc1

ion formed,atom,proton affinity (eV)
C[NH+](C)c1ccc(Oc2ccccc2)cc1,N,9.893
CN(C)c1ccc([OH+]c2ccccc2)cc1,O,8.465

### CN(C)c1ccc(P(C)C)cc1

ion formed,atom,proton affinity (eV)
CN(C)c1ccc([PH+](C)C)cc1,P,10.397
C[NH+](C)c1ccc(P(C)C)cc1,N,9.779

### CN(C)c1ccc([N+](=O)[O-])cc1

ion formed,atom,proton affinity (eV)
C[NH+](C)c1ccc([N+](=O)[O-])cc1,N,9.233

### COC(=O)c1ccc(-c2ccccc2)cc1

ion formed,atom,proton affinity (eV)
COC(=[OH+])c1ccc(-c2ccccc2)cc1,O,8.938

### COC(=O)c1ccc(C(=O)O)cc1

ion formed,atom,proton affinity (eV)
COC(=[OH+])c1ccc(C(=O)O)cc1,O,8.609
COC(=O)c1ccc(C(O)=[OH+])cc1,O,8.457
C[OH+]C(=O)c1ccc(C(=O)O)cc1,O,7.664